Calculated conformers (gas phase, atoms numbered as in the SMILES, hydrogens last, ±0.4 kJ/mol)

NC(=O)[C@@H]1CO[C@H](CO)C1

conformer  shape                                                                                                     energy above the lowest (kJ/mol)
1          H11-N1-C2-O3 171°; N1-C2-C4-C5 93°; O6-C7-C8-O9 -55°; C7-C8-O9-H19 62°; hydrogen bond N1-H···O9 2.05 Å    0.00
2          H11-N1-C2-O3 167°; N1-C2-C4-C5 -173°; O6-C7-C8-O9 -67°; C7-C8-O9-H19 55°; hydrogen bond O9-H···O3 2.29 Å  4.50
3          H11-N1-C2-O3 173°; N1-C2-C4-C5 46°; O6-C7-C8-O9 61°; C7-C8-O9-H19 -51°; hydrogen bond N1-H···O6 2.19 Å    5.15
4          H11-N1-C2-O3 0°; N1-C2-C4-C5 71°; O6-C7-C8-O9 -68°; C7-C8-O9-H19 167°; hydrogen bond N1-H···O9 2.05 Å     6.20
5          H11-N1-C2-O3 168°; N1-C2-C4-C5 172°; O6-C7-C8-O9 -58°; C7-C8-O9-H19 54°                                   12.32

O=C/C=C/S

conformer  shape                               energy above the lowest (kJ/mol)
1          O1-C2-C3-C4 180°; C3-C4-S5-H9 0°    0.00
2          O1-C2-C3-C4 180°; C3-C4-S5-H9 179°  1.70
3          O1-C2-C3-C4 0°; C3-C4-S5-H9 0°      6.49
4          O1-C2-C3-C4 -1°; C3-C4-S5-H9 179°   7.15

COC[C@@H](F)Br

conformer  shape                               energy above the lowest (kJ/mol)
1          C1-O2-C3-C4 -89°; O2-C3-C4-F5 68°   0.00
2          C1-O2-C3-C4 -175°; O2-C3-C4-F5 68°  0.34
3          C1-O2-C3-C4 176°; O2-C3-C4-F5 171°  3.13
4          C1-O2-C3-C4 83°; O2-C3-C4-F5 64°    3.90
5          C1-O2-C3-C4 71°; O2-C3-C4-F5 -74°   6.79

C[Si](C)(C)c1cccc(COc2ccc(O)cc2)c1

conformer  shape                                                                                                     energy above the lowest (kJ/mol)
1          C1-Si2-C5-C6 -9°; C8-C9-C10-O11 -167°; C9-C10-O11-C12 75°; C10-O11-C12-C13 -5°; C14-C15-O16-H36 -1°       0.00
2          C1-Si2-C5-C6 171°; C8-C9-C10-O11 -159°; C9-C10-O11-C12 72°; C10-O11-C12-C13 -179°; C14-C15-O16-H36 -179°  0.35
3          C1-Si2-C5-C6 89°; C8-C9-C10-O11 26°; C9-C10-O11-C12 73°; C10-O11-C12-C13 -3°; C14-C15-O16-H36 0°          1.87
4          C1-Si2-C5-C6 -148°; C8-C9-C10-O11 32°; C9-C10-O11-C12 73°; C10-O11-C12-C13 177°; C14-C15-O16-H36 -180°    1.98
5          C1-Si2-C5-C6 7°; C8-C9-C10-O11 139°; C9-C10-O11-C12 177°; C10-O11-C12-C13 3°; C14-C15-O16-H36 0°          4.13

C=C[C@@H]([SiH3])O/C=C/c1ccc(N)cc1

conformer  shape                                                                                           energy above the lowest (kJ/mol)
1          C1-C2-C3-Si4 -107°; C2-C3-O5-C6 80°; C3-O5-C6-C7 -6°; C6-C7-C8-C9 153°; C10-C11-N12-H26 27°     0.00
2          C1-C2-C3-Si4 93°; C2-C3-O5-C6 71°; C3-O5-C6-C7 1°; C6-C7-C8-C9 -159°; C10-C11-N12-H26 27°       1.82
3          C1-C2-C3-Si4 -108°; C2-C3-O5-C6 75°; C3-O5-C6-C7 169°; C6-C7-C8-C9 -23°; C10-C11-N12-H26 157°   2.52
4          C1-C2-C3-Si4 -111°; C2-C3-O5-C6 160°; C3-O5-C6-C7 1°; C6-C7-C8-C9 -155°; C10-C11-N12-H26 156°   4.71
5          C1-C2-C3-Si4 106°; C2-C3-O5-C6 68°; C3-O5-C6-C7 -174°; C6-C7-C8-C9 -12°; C10-C11-N12-H26 -156°  5.28

C=C[C@@H]([SiH3])O/C=C\c1ccc(N)cc1

conformer  shape                                                                                            energy above the lowest (kJ/mol)
1          C1-C2-C3-Si4 -108°; C2-C3-O5-C6 76°; C3-O5-C6-C7 -161°; C6-C7-C8-C9 176°; C10-C11-N12-H26 -156°  0.00
2          C1-C2-C3-Si4 -109°; C2-C3-O5-C6 76°; C3-O5-C6-C7 -176°; C6-C7-C8-C9 2°; C10-C11-N12-H26 27°      0.03
3          C1-C2-C3-Si4 108°; C2-C3-O5-C6 68°; C3-O5-C6-C7 173°; C6-C7-C8-C9 -177°; C10-C11-N12-H26 -156°   3.39
4          C1-C2-C3-Si4 107°; C2-C3-O5-C6 67°; C3-O5-C6-C7 173°; C6-C7-C8-C9 0°; C10-C11-N12-H26 -157°      3.40
5          C1-C2-C3-Si4 107°; C2-C3-O5-C6 71°; C3-O5-C6-C7 -179°; C6-C7-C8-C9 -177°; C10-C11-N12-H26 -156°  3.40